Conformers of NN(/C=C\NO)[C@@]1(NO)CCCN(CO/C=N/O)[C@H]1C(F)(F)F (calculated, isolated molecules, atoms numbered as in the SMILES, hydrogens last, machine-learned potential, ±0.4 kJ/mol)

conformer: shape | relative energy (kJ/mol)
1: H24-N1-N2-C3 -74°; N1-N2-C3-C4 84°; C3-C4-N5-O6 146°; C4-N5-O6-H29 -58°; N1-N2-C7-N8 71°; N2 on C7 equatorial; N8 on C7 axial; C14 on N13 equatorial; C20 on C19 axial | 0.0
2: H24-N1-N2-C3 -78°; N1-N2-C3-C4 116°; C3-C4-N5-O6 -133°; C4-N5-O6-H29 -129°; N1-N2-C7-N8 31°; N2 on C7 axial; N8 on C7 equatorial; C14 on N13 equatorial; C20 on C19 equatorial | 0.3
3: H24-N1-N2-C3 16°; N1-N2-C3-C4 -13°; C3-C4-N5-O6 -73°; C4-N5-O6-H29 148°; N1-N2-C7-N8 51°; N2 on C7 equatorial; N8 on C7 axial; C14 on N13 equatorial; C20 on C19 axial; hydrogen bond O9-H···O6 2.03 Å | 3.8
4: H24-N1-N2-C3 -88°; N1-N2-C3-C4 -30°; C3-C4-N5-O6 141°; C4-N5-O6-H29 126°; N1-N2-C7-N8 -83°; N2 on C7 equatorial; N8 on C7 axial; C14 on N13 equatorial; C20 on C19 axial; hydrogen bond N1-H···O9 2.22 Å | 11.3
5: H24-N1-N2-C3 39°; N1-N2-C3-C4 111°; C3-C4-N5-O6 146°; C4-N5-O6-H29 126°; N1-N2-C7-N8 -159°; N2 on C7 equatorial; N8 on C7 axial; C14 on N13 equatorial; C20 on C19 axial; hydrogen bond N5-H···O9 2.07 Å | 26.9